# Isomers, calculated (gas phase, 298.15 K)

## C19H25N3O2 (±1.4 kJ/mol)

isomer,ΔH relative to the lowest isomer listed (kJ/mol)
CN(OCOc1cccnc1)c1ccc(/C=C\NC(C)(C)C)cc1,0.0
CN(OCOc1cccnc1)c1ccc(/C=C/NC(C)(C)C)cc1,1.5

## C5H8O3 (±1.5 kJ/mol)

isomer,ΔH relative to the lowest isomer listed (kJ/mol)
CC(=O)CCC(=O)O,0.0
CC(=O)[C@@H](C=O)CO,116.2
COC(=O)/C=C/CO,126.2

## C12H14N4 (±3 kJ/mol)

isomer,ΔH relative to the lowest isomer listed (kJ/mol)
c1cc(C[C@@H]2CCc3[nH]ccc3N2)ncn1,0.0
CCc1cnc(CNc2cccnc2)cn1,14.5
CN(C)[C@@](N)(C#N)Cc1ccc(C#N)cc1,56.9
c1cc2c(C[C@@H]3CCNC3)nccc2nn1,98.0
C[C@@H](C#Cc1cc[nH]n1)[C@@H](C)c1ccn[nH]1,198.9